Proton affinities of CS(=O)(=O)C1CCCC1C#N (computed, gas phase, 298.15 K, ±2 kJ/mol):

ion formed	atom	proton affinity (kJ/mol)
CS(=O)(=[OH+])C1CCCC1C#N	O	815
CS(=O)(=O)C1CCCC1C#[NH+]	N	812